# Calculated enthalpies of isomers (gas phase, 298.15 K, from a machine-learned potential, ±0.011 eV)

## C12H20N4O2

| isomer | enthalpy above the lowest of these (eV) |
| --- | --- |
| CCO[C@H]1CCC[C@@H]1/C=N/CN(C)c1cnno1 | 0.012 |
| CCO[C@H]1CCC[C@H]1/C=N/CN(C)c1cnno1 | 0.000 |
| CCO[C@H]1CCC[C@H]1/C=N\CN(C)c1cnno1 | 0.122 |
| CCO[C@H]1CCC[C@@H]1/C=N\CN(C)c1cnno1 | 0.119 |

## C12H12N2S

| isomer | enthalpy above the lowest of these (eV) |
| --- | --- |
| C=C[C@H](CC#N)S/C=C\c1ccncc1 | 0.026 |
| C=C[C@H](CC#N)S/C=C/c1ccncc1 | 0.000 |